Calculated positions (Å), a relaxed molecule. Atoms in the order of the SMILES, hydrogens last

C[S@@](=O)/N=C\C=C\C1CC1

Positions:
C1 -3.172 -1.190 2.376
S2 -2.254 -1.655 0.907
O3 -2.409 -0.521 -0.026
N4 -0.786 -1.714 1.724
C5 0.287 -1.149 1.300
C6 0.515 -0.296 0.146
C7 1.757 0.158 -0.092
C8 2.152 1.015 -1.219
C9 1.176 2.029 -1.775
C10 1.506 0.818 -2.575
H11 -4.217 -1.138 2.083
H12 -2.813 -0.213 2.693
H13 -3.017 -1.938 3.148
H14 1.172 -1.349 1.904
H15 -0.324 -0.049 -0.487
H16 2.547 -0.128 0.597
H17 3.192 1.306 -1.233
H18 1.580 2.978 -2.092
H19 0.209 2.073 -1.298
H20 0.763 0.036 -2.637
H21 2.136 0.930 -3.444

Double bonds: S2=O3, N4=C5, C6=C7